## Conformers, calculated (isolated molecules, atoms numbered as in the SMILES, hydrogens last, machine-learned potential, ±0.4 kJ/mol)

### CP(C)C[C@@H]1OCC[C@H]1F

conformer: shape, energy above the lowest (kJ/mol)
1: C1-P2-C4-C5 168°; P2-C4-C5-O6 59°, 0.0
2: C1-P2-C4-C5 86°; P2-C4-C5-O6 -61°, 3.8
3: C1-P2-C4-C5 76°; P2-C4-C5-O6 -172°, 4.5
4: C1-P2-C4-C5 -174°; P2-C4-C5-O6 -156°, 7.1
5: C1-P2-C4-C5 93°; P2-C4-C5-O6 63°, 10.9

### CP(C)CCCOC1CCCC1

1: C1-P2-C4-C5 -180°; P2-C4-C5-C6 -63°; C4-C5-C6-O7 -59°; C5-C6-O7-C8 168°; C6-O7-C8-C9 166°, 0.0
2: C1-P2-C4-C5 -175°; P2-C4-C5-C6 -178°; C4-C5-C6-O7 -64°; C5-C6-O7-C8 175°; C6-O7-C8-C9 170°, 1.4
3: C1-P2-C4-C5 -176°; P2-C4-C5-C6 -178°; C4-C5-C6-O7 -62°; C5-C6-O7-C8 -180°; C6-O7-C8-C9 79°, 2.4
4: C1-P2-C4-C5 75°; P2-C4-C5-C6 178°; C4-C5-C6-O7 -178°; C5-C6-O7-C8 179°; C6-O7-C8-C9 80°, 4.2
5: C1-P2-C4-C5 -176°; P2-C4-C5-C6 -179°; C4-C5-C6-O7 -63°; C5-C6-O7-C8 177°; C6-O7-C8-C9 -169°, 4.5